**Enthalpies of isomers of C9H14O3, calculated (gas phase, 298.15 K, machine-learned potential, ±0.5 kcal/mol)**

isomer	ΔH relative to the lowest isomer listed (kcal/mol)
C=C(C)CC(=O)OC(=O)CCC	0.0
CCCC(=O)OC(=O)CC1CC1	9.9
CC#CCC(=O)O[C@@H](C)COC	45.2